**Calculated reaction enthalpies from bond strengths (isolated molecules, 298.15 K, bond dissociation enthalpies in kJ/mol, machine-learned potential, ±2 kJ/mol)**

N#CC(CF)CCF + hydrogen bromide, Br -> FCBr + N#CCCCF
Broken: C-C in N#CC(CF)CCF 348, Br-H in hydrogen bromide, Br 365
Formed: C-Br in FCBr 292, C-H in N#CCCCF 392
ΔH = 713 - 684 = 29 kJ/mol